Bonds broken and formed, calculated (gas phase, 298.15 K, bond dissociation enthalpies in kJ/mol, ±3 kJ/mol)

O=C(C=C(O)CO)Cc1ccc(Cl)cc1 + O (water) -> OCc1ccc(Cl)cc1 + O=CC=C(O)CO; broken C-C in O=C(C=C(O)CO)Cc1ccc(Cl)cc1 317.4, O-H in O (water) 496.4; formed C-O in OCc1ccc(Cl)cc1 336.2, C-H in O=CC=C(O)CO 390.7; ΔH 813.8 - 726.9 = 86.9 kJ/mol

O=C(C=C(O)F)Cc1ccc(C(F)(F)F)cc1 + S (hydrogen sulfide) -> O=C(S)Cc1ccc(C(F)(F)F)cc1 + C=C(O)F; broken C-C in O=C(C=C(O)F)Cc1ccc(C(F)(F)F)cc1 481.0, S-H in S (hydrogen sulfide) 380.5; formed C-S in O=C(S)Cc1ccc(C(F)(F)F)cc1 311.9, C-H in C=C(O)F 488.8; ΔH 861.5 - 800.7 = 60.8 kJ/mol